Calculated positions (Å), relaxed molecules. Atoms in no particular order

atom x y z
H1 0.448 2.961 -4.239
C2 0.623 2.104 -2.192
C3 0.281 -0.350 0.801
C4 0.577 -0.332 2.168
H5 0.488 -1.373 4.036
H6 -1.321 3.033 -1.690
N7 -0.730 -3.593 3.266
O8 1.229 1.780 0.468
H9 1.659 2.403 -2.124
C10 -0.380 3.217 -2.187
C11 0.286 0.819 -1.498
C12 0.647 0.832 -0.024
C13 -0.664 -2.561 1.079
C14 -0.346 -1.479 0.273
H15 -0.784 0.611 -1.596
H16 1.061 0.545 2.575
C17 -0.364 -2.538 2.443
H18 -1.152 -3.430 0.654
H19 -0.860 1.772 -3.810
C20 -0.102 2.458 -3.459
H21 0.801 -0.026 -1.965
C22 0.258 -1.404 2.979
H23 -0.840 -4.480 2.805
H24 -0.208 -3.670 4.121
H25 -0.016 4.229 -2.109
H26 -0.589 -1.527 -0.779

SMILES: Nc1ccc(C(=O)CC2CC2)cc1


atom x y z
C1 0.009 -3.376 0.213
O2 -0.642 -2.886 -2.258
H3 -1.111 2.044 -1.717
H4 1.790 3.723 2.917
O5 1.066 -1.446 -1.179
C6 -0.772 1.100 -1.301
C7 -0.934 -0.296 0.672
H8 -1.516 1.725 0.637
C9 -1.442 -1.101 -0.527
H10 0.834 -4.024 -0.078
H11 -2.773 0.271 -1.487
H12 0.210 0.876 -1.712
C13 1.886 1.459 0.525
C14 0.577 1.707 0.782
H15 3.700 2.375 1.503
H16 -0.913 -3.943 0.293
H17 -1.626 -0.453 -2.609
O18 0.453 2.639 1.769
S19 -0.150 -2.208 -1.096
H20 0.232 -2.848 1.136
C21 -0.681 1.148 0.228
O22 -0.782 -0.738 1.781
C23 -1.738 -0.053 -1.604
H24 -2.286 -1.732 -0.255
C25 2.631 2.298 1.416
C26 1.716 2.985 2.140
H27 2.265 0.751 -0.192

SMILES: CS(=O)(=O)[C@@H]1CC[C@H](c2ccco2)C1=O


atom x y z
O1 1.497 -1.536 -0.336
H2 -1.427 -2.786 -0.194
F3 -0.159 -1.365 2.450
F4 -1.843 -0.677 1.301
H5 -0.198 1.154 -2.562
C6 0.035 1.657 -0.473
C7 1.013 2.767 -0.226
C8 -0.426 -0.575 -1.372
H9 1.784 0.877 0.648
H10 1.853 2.843 -0.900
C11 0.240 0.737 -1.657
C12 -0.583 -2.459 0.408
F13 -1.935 -2.575 2.320
C14 0.292 -1.519 -0.396
O15 -1.479 -0.937 -1.848
H16 0.627 3.709 0.131
C17 -1.133 -1.765 1.629
C18 0.971 1.586 0.703
H19 0.013 -3.305 0.740
H20 -1.002 1.871 -0.245
H21 0.554 1.727 1.688
H22 1.307 0.573 -1.807

SMILES: O=C(CC1CC1)C(=O)CC(F)(F)F